## Geometry and vibrations of O=C(O[C@@H]1CCC[C@@H]2[C@@H]3CCS[C@H]3CN[C@H]21)c1ccccc1, C18H23NO2S (calculated, gas phase, Å, at the energy minimum)

45
O=C(O[C@@H]1CCC[C@@H]2[C@@H]3CCS[C@H]3CN[C@H]21)c1ccccc1 C18H23NO2S
C 1.114 -5.130 1.659
C 0.086 3.898 -0.799
H 0.060 4.826 -2.720
O -0.381 2.380 -2.576
C -2.317 -1.404 -1.504
C -0.203 2.567 -1.397
H -1.901 -3.414 -0.836
C 1.871 -1.248 1.565
C 0.252 4.073 0.575
H 1.948 -5.540 1.093
H 2.904 -1.574 1.436
H -1.935 -1.632 -2.503
H -2.159 -2.271 0.474
C 0.091 -4.480 0.732
S 1.740 -3.798 2.751
H 0.552 7.094 -1.820
H 0.053 0.136 -1.905
H 0.685 -5.917 2.274
C 0.468 6.249 -1.151
C 0.525 5.338 1.081
H -2.346 0.718 -1.943
H -0.868 -4.384 1.246
N 1.444 -0.522 0.351
H -2.482 0.332 -0.229
O -0.237 1.591 -0.473
H -0.064 -5.087 -0.161
C -1.987 0.049 -1.162
H 0.055 -2.183 2.257
H 1.641 0.464 0.457
H -3.399 -1.527 -1.546
H 0.162 3.225 1.236
H 1.605 -3.243 -0.101
C -0.201 -2.135 -0.430
C 0.982 -2.473 1.760
H 0.849 7.407 0.616
C -1.700 -2.391 -0.512
H 0.191 -2.172 -1.452
C 0.635 6.425 0.219
H 0.653 5.475 2.145
C 0.193 4.988 -1.661
C 0.650 -3.103 0.414
C -0.492 0.257 -0.968
H 1.826 -0.616 2.458
H -0.589 -0.545 0.975
C 0.028 -0.704 0.074

Harmonic vibrations (cm^-1): 28, 29, 35, 64, 72, 100, 132, 137, 155, 177, 192, 210, 236, 288, 304, 317, 325, 362, 404, 411, 430, 436, 448, 474, 478, 512, 545, 570, 583, 624, 661, 694, 699, 701, 721, 763, 820, 833, 840, 852, 863, 868, 880, 888, 913, 938, 959, 960, 972, 992, 1001, 1015, 1015, 1019, 1041, 1048, 1051, 1075, 1077, 1095, 1098, 1106, 1135, 1138, 1153, 1164, 1167, 1175, 1183, 1194, 1203, 1211, 1229, 1252, 1268, 1274, 1294, 1298, 1305, 1316, 1333, 1335, 1340, 1348, 1350, 1356, 1360, 1379, 1384, 1387, 1396, 1404, 1412, 1426, 1479, 1485, 1489, 1494, 1497, 1504, 1508, 1524, 1530, 1633, 1652, 1773, 2918, 2999, 3007, 3019, 3026, 3030, 3036, 3041, 3049, 3068, 3073, 3081, 3083, 3087, 3094, 3108, 3129, 3184, 3194, 3204, 3213, 3217, 3542
Zero-point energy: 242.6 kcal/mol
Entropy at 298.15 K (vibrations below 60 cm^-1 counted as 60): 590.7 J/(mol K)
Rotational constants (GHz): 0.577, 0.120, 0.104